Calculated geometry (isolated molecules, Å, at the energy minimum)

19
C6H9F2NO
N -0.937 -0.101 0.785
F -4.509 -0.326 1.090
C -0.245 -0.073 -0.278
H 4.269 -0.492 -1.255
H -2.294 -1.524 1.447
H -0.593 -0.521 -1.211
C 2.180 -0.337 -0.852
C -3.297 0.285 1.032
H -3.121 0.801 1.974
H 1.366 0.900 0.712
H 3.696 1.177 -0.984
C 1.100 0.572 -0.292
C 3.597 0.136 -0.679
O 1.908 -1.380 -1.402
C -2.236 -0.733 0.700
H 1.078 1.467 -0.924
H 3.864 0.083 0.377
H -2.460 -1.151 -0.287
F -3.366 1.218 0.047
SMILES: CC(=O)C/C=N/CC(F)F